# Computed bond strengths (gas phase, 298.15 K, from a machine-learned potential, ±0.02 eV)

## CC(=O)OCNCCO

| bond | radicals formed | bond dissociation enthalpy (eV) |
| --- | --- | --- |
| C-C | [CH3] + O=[C]OCNCCO | 4.039 |
| C-O | C[C]=O + [O]CNCCO | 4.287 |
| C-O | CC([O])=O + [CH2]NCCO | 3.712 |
| C-N | [CH2]OC(C)=O + [NH]CCO | 3.761 |
| C-N | CC(=O)OC[NH] + [CH2]CO | 3.796 |
| C-C | [CH2]NCOC(C)=O + [CH2]O | 3.479 |
| C-O | [CH2]CNCOC(C)=O + [OH] | 4.096 |
| C-H | [CH2]C(=O)OCNCCO + [H] | 4.196 |
| C-H | CC(=O)O[CH]NCCO + [H] | 4.174 |
| N-H | CC(=O)OC[N]CCO + [H] | 4.252 |
| C-H | CC(=O)OCN[CH]CO + [H] | 4.011 |
| C-H | CC(=O)OCNC[CH]O + [H] | 4.012 |
| O-H | CC(=O)OCNCC[O] + [H] | 4.618 |

## NC(C(=O)OCC(=O)O)C(F)(F)F

| bond | radicals formed | bond dissociation enthalpy (eV) |
| --- | --- | --- |
| C-N | [NH2] + O=C(O)COC(=O)[CH]C(F)(F)F | 3.710 |
| C-C | N[CH]C(F)(F)F + O=[C]OCC(=O)O | 3.615 |
| C-O | NC([C]=O)C(F)(F)F + [O]CC(=O)O | 4.383 |
| C-O | NC(C([O])=O)C(F)(F)F + [CH2]C(=O)O | 3.660 |
| C-C | [CH2]OC(=O)C(N)C(F)(F)F + O=[C]O | 3.890 |
| C-O | NC(C(=O)OC[C]=O)C(F)(F)F + [OH] | 4.743 |
| C-C | N[CH]C(=O)OCC(=O)O + F[C](F)F | 3.313 |
| C-F | NC([C](F)F)C(=O)OCC(=O)O + [F] | 5.501 |
| N-H | [NH]C(C(=O)OCC(=O)O)C(F)(F)F + [H] | 4.493 |
| C-H | N[C](C(=O)OCC(=O)O)C(F)(F)F + [H] | 3.564 |
| C-H | NC(C(=O)O[CH]C(=O)O)C(F)(F)F + [H] | 4.094 |
| O-H | NC(C(=O)OCC([O])=O)C(F)(F)F + [H] | 4.853 |

## OC(O)CCc1ccccc1

| bond | radicals formed | bond dissociation enthalpy (eV) |
| --- | --- | --- |
| C-O | [OH] + O[CH]CCc1ccccc1 | 4.323 |
| C-C | O[CH]O + [CH2]Cc1ccccc1 | 3.992 |
| C-C | [CH2]C(O)O + [CH2]c1ccccc1 | 3.428 |
| C-C | [CH2]CC(O)O + [c]1ccccc1 | 4.452 |
| O-H | [O]C(O)CCc1ccccc1 + [H] | 4.545 |
| C-H | O[C](O)CCc1ccccc1 + [H] | 4.116 |
| C-H | OC(O)[CH]Cc1ccccc1 + [H] | 4.349 |
| C-H | OC(O)C[CH]c1ccccc1 + [H] | 3.794 |
| C-H | OC(O)CCc1[c]cccc1 + [H] | 4.896 |
| C-H | OC(O)CCc1c[c]ccc1 + [H] | 4.874 |
| C-H | OC(O)CCc1cc[c]cc1 + [H] | 4.894 |